Computed reaction thermochemistry (gas phase, 298.15 K, ±0.03 eV):

reaction	heat of reaction (eV)	ΔG (eV)
CC(C)C1CC(Cl)N(S)C1 + hydrogen chloride, Cl = CC(C)C1CCN(S)C1 + chlorine, ClCl	1.485	1.444
CC(C)C1CCN(S)C1Cl + hydrogen chloride, Cl = CC(C)C1CCN(S)C1 + chlorine, ClCl	1.566	1.529
ethane, CC + CCC1CCN(S)C1 = CC(C)C1CCN(S)C1 + methane, C	-0.189	-0.139
CC(=O)OC(CBr)c1ccc(Cl)cc1 + hydrogen chloride, Cl = CC(=O)OC(CBr)c1ccccc1 + chlorine, ClCl	1.265	1.236
CC(=O)OC(CBr)c1ccccc1Cl + hydrogen chloride, Cl = CC(=O)OC(CBr)c1ccccc1 + chlorine, ClCl	1.238	1.191
CC(=O)OCc1ccccc1 + bromoethane, CCBr = CC(=O)OC(CBr)c1ccccc1 + methane, C	-0.218	-0.120
acetic acid, CC(=O)O + OC(CBr)c1ccccc1 = CC(=O)OC(CBr)c1ccccc1 + water, O	-0.072	-0.014
O=C(CCl)OC(CBr)c1ccccc1 + hydrogen chloride, Cl = CC(=O)OC(CBr)c1ccccc1 + chlorine, ClCl	1.002	0.947
CC(=O)OC(CCl)c1ccccc1 + hydrogen bromide, Br = CC(=O)OC(CBr)c1ccccc1 + hydrogen chloride, Cl	-0.099	-0.096
CC(=O)OC(CBr)c1ccccc1[N+](=O)[O-] + water, O = CC(=O)OC(CBr)c1ccccc1 + nitric acid, O[N+](=O)[O-]	1.194	1.102
CC(=O)OC(Cl)(CBr)c1ccccc1 + hydrogen chloride, Cl = CC(=O)OC(CBr)c1ccccc1 + chlorine, ClCl	1.140	1.071
CC(=O)N=CC(Cl)C(=O)O + hydrogen chloride, Cl = CC(=O)N=CCC(=O)O + chlorine, ClCl	0.993	0.965
O=C(O)CC=NC(=O)CCl + hydrogen chloride, Cl = CC(=O)N=CCC(=O)O + chlorine, ClCl	1.032	1.000
COC(=O)CC=NC(C)=O + water, O = CC(=O)N=CCC(=O)O + methanol, CO	0.222	0.164
CCC=NC(C)=O + formic acid, O=CO = CC(=O)N=CCC(=O)O + methane, C	-0.318	-0.242
CC(=O)NCCC(=O)O = CC(=O)N=CCC(=O)O + hydrogen, [H][H]	1.572	1.182
CNC(=O)CC=NC(C)=O + water, O = CC(=O)N=CCC(=O)O + methylamine, CN	0.422	0.359
CC=NC(C)=O + carbon dioxide, O=C=O = CC(=O)N=CCC(=O)O	0.393	0.848